Bond dissociation enthalpies of CN(C)c1cnc(C#N)cn1 (calculated, isolated molecules, 298.15 K, machine-learned potential, ±0.5 kcal/mol):

bond	radicals formed	bond dissociation enthalpy (kcal/mol)
C-N	[CH3] (methyl radical) + C[N]c1cnc(C#N)cn1	76.3
C-N	C[N]C + N#Cc1cn[c]cn1	100.2
C-C	CN(C)c1cn[c]cn1 + [C]#N	129.3
C-H	[CH2]N(C)c1cnc(C#N)cn1 + [H] (hydrogen atom)	90.9
C-H	CN(C)c1[c]nc(C#N)cn1 + [H] (hydrogen atom)	104.3
C-H	CN(C)c1cnc(C#N)[c]n1 + [H] (hydrogen atom)	107.8